# Calculated reaction energies (gas phase, 298.15 K, ±0.6 kcal/mol)

reaction	type	heat of reaction (kcal/mol)
CC(=O)OCC=CBr + hydrogen chloride (Cl) = CC(=O)OCC=CCl + hydrogen bromide (Br)	exchange of bromine for chlorine	1.1
N#CC=CN=[N+]=[N-] + 1,3-butadiene (C=CC=C) = N#CC1CC=CCC1N=[N+]=[N-]	Diels-Alder reaction with 1,3-butadiene	-36.8